Enthalpies of isomers, computed (isolated molecules, 298.15 K, machine-learned potential, ±1.2 kJ/mol)

**C7H8O4**

isomer: ΔH relative to the lowest isomer listed (kJ/mol)
O=C[C@@H](O)/C=C\C(=O)[C@H]1CO1: 0
O=C[C@@H](O)/C=C/C(=O)[C@H]1CO1: 1
O=C[C@@H](O)/C=C\C(=O)[C@@H]1CO1: 1
O=C[C@@H](O)/C=C/C(=O)[C@@H]1CO1: 2

**C6H8O**

CC(=C=O)C1CC1: 0
C=C(C)C=C=CO: 41

**C13H18O**

CC[C@@H]1C[C@H](Cc2ccccc2)CO1: 0
CC[C@@H]1C[C@@H](Cc2ccccc2)CO1: 1

**C5H9BrOSi**

C=C[C@@H]([SiH3])O/C=C\Br: 188
O=C1[C@H](Br)CC[C@@H]1[SiH3]: 0
C=CO[C@@H](Br)/C=C/[SiH3]: 154
C=C([SiH3])CO/C=C\Br: 176